## Calculated deprotonation enthalpy by substituent (gas phase, 298.15 K, from a machine-learned potential, ±0.03 eV)

{"substituent": "cyano", "molecule": "N#CC(N)C(=O)NCC(=O)O", "product": "N#CC(N)C(=O)[N-]CC(=O)O", "deprotonation_enthalpy_ev": 14.168}
{"substituent": "carboxy", "molecule": "NC(C(=O)O)C(=O)NCC(=O)O", "product": "NC(C(=O)O)C(=O)[N-]CC(=O)O", "deprotonation_enthalpy_ev": 14.171}
{"substituent": "bromo", "molecule": "NC(Br)C(=O)NCC(=O)O", "product": "NC(Br)C(=O)[N-]CC(=O)O", "deprotonation_enthalpy_ev": 14.304}
{"substituent": "trifluoromethyl", "molecule": "NC(C(=O)NCC(=O)O)C(F)(F)F", "product": "NC(C(=O)[N-]CC(=O)O)C(F)(F)F", "deprotonation_enthalpy_ev": 14.308}
{"substituent": "methylsulfonyl", "molecule": "CS(=O)(=O)C(N)C(=O)NCC(=O)O", "product": "CS(=O)(=O)C(N)C(=O)[N-]CC(=O)O", "deprotonation_enthalpy_ev": 14.317}
{"substituent": "hydroxymethyl", "molecule": "NC(CO)C(=O)NCC(=O)O", "product": "NC(CO)C(=O)[N-]CC(=O)O", "deprotonation_enthalpy_ev": 14.376}
{"substituent": "chloro", "molecule": "NC(Cl)C(=O)NCC(=O)O", "product": "NC(Cl)C(=O)[N-]CC(=O)O", "deprotonation_enthalpy_ev": 14.376}
{"substituent": "chloromethyl", "molecule": "NC(CCl)C(=O)NCC(=O)O", "product": "NC(CCl)C(=O)[N-]CC(=O)O", "deprotonation_enthalpy_ev": 14.405}
{"substituent": "methylthio", "molecule": "CSC(N)C(=O)NCC(=O)O", "product": "CSC(N)C(=O)[N-]CC(=O)O", "deprotonation_enthalpy_ev": 14.429}
{"substituent": "methoxycarbonyl", "molecule": "COC(=O)C(N)C(=O)NCC(=O)O", "product": "COC(=O)C(N)C(=O)[N-]CC(=O)O", "deprotonation_enthalpy_ev": 14.459}
{"substituent": "hydroxy", "molecule": "NC(O)C(=O)NCC(=O)O", "product": "NC(O)C(=O)[N-]CC(=O)O", "deprotonation_enthalpy_ev": 14.485}
{"substituent": "phenyl", "molecule": "NC(C(=O)NCC(=O)O)c1ccccc1", "product": "NC(C(=O)[N-]CC(=O)O)c1ccccc1", "deprotonation_enthalpy_ev": 14.512}
{"substituent": "benzyl", "molecule": "NC(Cc1ccccc1)C(=O)NCC(=O)O", "product": "NC(Cc1ccccc1)C(=O)[N-]CC(=O)O", "deprotonation_enthalpy_ev": 14.521}
{"substituent": "amino", "molecule": "NC(N)C(=O)NCC(=O)O", "product": "NC(N)C(=O)[N-]CC(=O)O", "deprotonation_enthalpy_ev": 14.558}
{"substituent": "vinyl", "molecule": "C=CC(N)C(=O)NCC(=O)O", "product": "C=CC(N)C(=O)[N-]CC(=O)O", "deprotonation_enthalpy_ev": 14.567}
{"substituent": "2-oxopropyl", "molecule": "CC(=O)CC(N)C(=O)NCC(=O)O", "product": "CC(=O)CC(N)C(=O)[N-]CC(=O)O", "deprotonation_enthalpy_ev": 14.594}
{"substituent": "acetoxy", "molecule": "CC(=O)OC(N)C(=O)NCC(=O)O", "product": "CC(=O)OC(N)C(=O)[N-]CC(=O)O", "deprotonation_enthalpy_ev": 14.597}
{"substituent": "H", "molecule": "NCC(=O)NCC(=O)O", "product": "NCC(=O)[N-]CC(=O)O", "deprotonation_enthalpy_ev": 14.618}
{"substituent": "aminomethyl", "molecule": "NCC(N)C(=O)NCC(=O)O", "product": "NCC(N)C(=O)[N-]CC(=O)O", "deprotonation_enthalpy_ev": 14.641}
{"substituent": "methoxymethyl", "molecule": "COCC(N)C(=O)NCC(=O)O", "product": "COCC(N)C(=O)[N-]CC(=O)O", "deprotonation_enthalpy_ev": 14.660}